# Reaction thermochemistry (calculated, gas phase, 298.15 K, ±0.8 kcal/mol)

reaction: heat of reaction (kcal/mol), Gibbs energy of reaction (kcal/mol)
N#Cc1cccc(C(=O)CC(=O)O)c1 + hydrogen cyanide (C#N) → N#Cc1cccc(C(O)(C#N)CC(=O)O)c1: -11.4, 0.2